# Effects of one substituent, calculated (isolated molecules, 298.15 K, ±0.5 kcal/mol)

## Bond dissociation enthalpy

{"substituent": "propynyl", "molecule": "CC#CCC(=O)CC(O)c1ccccc1", "product": "CC#CCC(=O)[CH]C(O)c1ccccc1 + [H]", "bond_dissociation_enthalpy_kcal_per_mol": 94.0}
{"substituent": "methoxycarbonyl", "molecule": "COC(=O)CC(=O)CC(O)c1ccccc1", "product": "COC(=O)CC(=O)[CH]C(O)c1ccccc1 + [H]", "bond_dissociation_enthalpy_kcal_per_mol": 94.0}
{"substituent": "isopropenyl", "molecule": "C=C(C)CC(=O)CC(O)c1ccccc1", "product": "C=C(C)CC(=O)[CH]C(O)c1ccccc1 + [H]", "bond_dissociation_enthalpy_kcal_per_mol": 94.1}
{"substituent": "H", "molecule": "CC(=O)CC(O)c1ccccc1", "product": "CC(=O)[CH]C(O)c1ccccc1 + [H]", "bond_dissociation_enthalpy_kcal_per_mol": 94.6}
{"substituent": "amino", "molecule": "NCC(=O)CC(O)c1ccccc1", "product": "NCC(=O)[CH]C(O)c1ccccc1 + [H]", "bond_dissociation_enthalpy_kcal_per_mol": 94.7}
{"substituent": "isopropyl", "molecule": "CC(C)CC(=O)CC(O)c1ccccc1", "product": "CC(C)CC(=O)[CH]C(O)c1ccccc1 + [H]", "bond_dissociation_enthalpy_kcal_per_mol": 94.8}
{"substituent": "acetyl", "molecule": "CC(=O)CC(=O)CC(O)c1ccccc1", "product": "CC(=O)CC(=O)[CH]C(O)c1ccccc1 + [H]", "bond_dissociation_enthalpy_kcal_per_mol": 94.8}
{"substituent": "carboxymethyl", "molecule": "O=C(O)CCC(=O)CC(O)c1ccccc1", "product": "O=C(O)CCC(=O)[CH]C(O)c1ccccc1 + [H]", "bond_dissociation_enthalpy_kcal_per_mol": 94.9}

## Deprotonation enthalpy

{"substituent": "cyano", "molecule": "CC(C)(C)CNC(=O)C(N)C#N", "product": "CC(C)(C)CNC(=O)C([NH-])C#N", "deprotonation_enthalpy_kcal_per_mol": 361.2}
{"substituent": "trifluoromethyl", "molecule": "CC(C)(C)CNC(=O)C(N)C(F)(F)F", "product": "CC(C)(C)CNC(=O)C([NH-])C(F)(F)F", "deprotonation_enthalpy_kcal_per_mol": 365.0}
{"substituent": "acetyl", "molecule": "CC(=O)C(N)C(=O)NCC(C)(C)C", "product": "CC(=O)C([NH-])C(=O)NCC(C)(C)C", "deprotonation_enthalpy_kcal_per_mol": 369.0}
{"substituent": "2-thienyl", "molecule": "CC(C)(C)CNC(=O)C(N)c1cccs1", "product": "CC(C)(C)CNC(=O)C([NH-])c1cccs1", "deprotonation_enthalpy_kcal_per_mol": 370.3}
{"substituent": "ethynyl", "molecule": "C#CC(N)C(=O)NCC(C)(C)C", "product": "C#CC([NH-])C(=O)NCC(C)(C)C", "deprotonation_enthalpy_kcal_per_mol": 370.9}
{"substituent": "methoxy", "molecule": "COC(N)C(=O)NCC(C)(C)C", "product": "COC([NH-])C(=O)NCC(C)(C)C", "deprotonation_enthalpy_kcal_per_mol": 371.0}
{"substituent": "acetamido", "molecule": "CC(=O)NC(N)C(=O)NCC(C)(C)C", "product": "CC(=O)NC([NH-])C(=O)NCC(C)(C)C", "deprotonation_enthalpy_kcal_per_mol": 371.5}
{"substituent": "methoxycarbonyl", "molecule": "COC(=O)C(N)C(=O)NCC(C)(C)C", "product": "COC(=O)C([NH-])C(=O)NCC(C)(C)C", "deprotonation_enthalpy_kcal_per_mol": 371.9}
{"substituent": "carbamoyl", "molecule": "CC(C)(C)CNC(=O)C(N)C(N)=O", "product": "CC(C)(C)CNC(=O)C([NH-])C(N)=O", "deprotonation_enthalpy_kcal_per_mol": 372.3}
{"substituent": "phenyl", "molecule": "CC(C)(C)CNC(=O)C(N)c1ccccc1", "product": "CC(C)(C)CNC(=O)C([NH-])c1ccccc1", "deprotonation_enthalpy_kcal_per_mol": 373.1}
{"substituent": "benzyl", "molecule": "CC(C)(C)CNC(=O)C(N)Cc1ccccc1", "product": "CC(C)(C)CNC(=O)C([NH-])Cc1ccccc1", "deprotonation_enthalpy_kcal_per_mol": 373.5}
{"substituent": "vinyl", "molecule": "C=CC(N)C(=O)NCC(C)(C)C", "product": "C=CC([NH-])C(=O)NCC(C)(C)C", "deprotonation_enthalpy_kcal_per_mol": 373.8}
{"substituent": "cyclopropyl", "molecule": "CC(C)(C)CNC(=O)C(N)C1CC1", "product": "CC(C)(C)CNC(=O)C([NH-])C1CC1", "deprotonation_enthalpy_kcal_per_mol": 374.0}
{"substituent": "hydroxy", "molecule": "CC(C)(C)CNC(=O)C(N)O", "product": "CC(C)(C)CNC(=O)C([NH-])O", "deprotonation_enthalpy_kcal_per_mol": 374.1}
{"substituent": "isopropyl", "molecule": "CC(C)C(N)C(=O)NCC(C)(C)C", "product": "CC(C)C([NH-])C(=O)NCC(C)(C)C", "deprotonation_enthalpy_kcal_per_mol": 374.8}
{"substituent": "amino", "molecule": "CC(C)(C)CNC(=O)C(N)N", "product": "CC(C)(C)CNC(=O)C([NH-])N", "deprotonation_enthalpy_kcal_per_mol": 374.9}
{"substituent": "aminomethyl", "molecule": "CC(C)(C)CNC(=O)C(N)CN", "product": "CC(C)(C)CNC(=O)C([NH-])CN", "deprotonation_enthalpy_kcal_per_mol": 375.3}
{"substituent": "ethyl", "molecule": "CCC(N)C(=O)NCC(C)(C)C", "product": "CCC([NH-])C(=O)NCC(C)(C)C", "deprotonation_enthalpy_kcal_per_mol": 375.4}
{"substituent": "dimethylamino", "molecule": "CN(C)C(N)C(=O)NCC(C)(C)C", "product": "CN(C)C([NH-])C(=O)NCC(C)(C)C", "deprotonation_enthalpy_kcal_per_mol": 376.0}
{"substituent": "methyl", "molecule": "CC(N)C(=O)NCC(C)(C)C", "product": "CC([NH-])C(=O)NCC(C)(C)C", "deprotonation_enthalpy_kcal_per_mol": 377.7}

## Proton affinity

{"substituent": "methylsulfonyl", "molecule": "CC(C)(C)CSSCS(C)(=O)=O", "product": "CC(C)(C)CS[SH+]CS(C)(=O)=O", "proton_affinity_kcal_per_mol": 188.8}
{"substituent": "mercapto", "molecule": "CC(C)(C)CSSCS", "product": "CC(C)(C)CS[SH+]CS", "proton_affinity_kcal_per_mol": 195.1}
{"substituent": "fluoromethyl", "molecule": "CC(C)(C)CSSCCF", "product": "CC(C)(C)CS[SH+]CCF", "proton_affinity_kcal_per_mol": 195.5}
{"substituent": "H", "molecule": "CSSCC(C)(C)C", "product": "C[SH+]SCC(C)(C)C", "proton_affinity_kcal_per_mol": 195.6}
{"substituent": "methoxy", "molecule": "COCSSCC(C)(C)C", "product": "COC[SH+]SCC(C)(C)C", "proton_affinity_kcal_per_mol": 196.0}
{"substituent": "methoxycarbonyl", "molecule": "COC(=O)CSSCC(C)(C)C", "product": "COC(=O)C[SH+]SCC(C)(C)C", "proton_affinity_kcal_per_mol": 198.5}
{"substituent": "dimethylphosphino", "molecule": "CP(C)CSSCC(C)(C)C", "product": "CP(C)C[SH+]SCC(C)(C)C", "proton_affinity_kcal_per_mol": 201.4}
{"substituent": "tert-butyl", "molecule": "CC(C)(C)CSSCC(C)(C)C", "product": "CC(C)(C)CS[SH+]CC(C)(C)C", "proton_affinity_kcal_per_mol": 202.3}